# Conformers (calculated, gas phase, atoms numbered as in the SMILES, hydrogens last, from a machine-learned potential, ±0.4 kJ/mol)

## O=COB(O)[C@]12CCCC[C@@]1(C(F)(F)F)OCC2

conformer: shape | energy above the lowest (kJ/mol)
1: O1-C2-O3-B4 -3°; C2-O3-B4-O5 5°; O3-B4-O5-H20 -3°; O3-B4-C6-C7 -136°; C10-C11-C12-F13 172°; B4 on C6 axial; C18 on C6 equatorial; C12 on C11 equatorial; O16 on C11 axial; hydrogen bond O5-H···O1 1.88 Å | 0.00
2: O1-C2-O3-B4 3°; C2-O3-B4-O5 -4°; O3-B4-O5-H20 3°; O3-B4-C6-C7 57°; C10-C11-C12-F13 -70°; B4 on C6 axial; C18 on C6 equatorial; C12 on C11 equatorial; O16 on C11 axial; hydrogen bond O5-H···O1 1.89 Å | 0.51
3: O1-C2-O3-B4 3°; C2-O3-B4-O5 -7°; O3-B4-O5-H20 5°; O3-B4-C6-C7 32°; C10-C11-C12-F13 55°; B4 on C6 equatorial; C18 on C6 axial; C12 on C11 axial; O16 on C11 equatorial; hydrogen bond O5-H···O1 1.89 Å | 11.23
4: O1-C2-O3-B4 14°; C2-O3-B4-O5 -123°; O3-B4-O5-H20 2°; O3-B4-C6-C7 -125°; C10-C11-C12-F13 170°; B4 on C6 axial; C18 on C6 equatorial; C12 on C11 equatorial; O16 on C11 axial | 21.01

## CC(=O)O[C@H]1CCC=C1C#N

1: C1-C2-O4-C5 179°; C2-O4-C5-C6 82° | 0.00
2: C1-C2-O4-C5 178°; C2-O4-C5-C6 78° | 0.63
3: C1-C2-O4-C5 179°; C2-O4-C5-C6 81° | 1.26
4: C1-C2-O4-C5 -177°; C2-O4-C5-C6 -55° | 4.96
5: C1-C2-O4-C5 179°; C2-O4-C5-C6 146° | 5.07